Heats of reaction (calculated, isolated molecules, 298.15 K, ±0.7 kcal/mol):

reaction: reaction enthalpy (kcal/mol), ΔG (kcal/mol), log10 K
- NC(=O)C1CCN(S)C(=O)C1 + ClCl (chlorine) = NC(=O)C1(Cl)CCN(S)C(=O)C1 + Cl (hydrogen chloride): -31.2, -30.0, 22.0
- NC(=O)C1CCN(S)C(=O)C1 + ClCl (chlorine) = NC(=O)C1CC(=O)N(S)C(Cl)C1 + Cl (hydrogen chloride): -31.5, -31.5, 23.1
- NC(=O)C1CCNC(=O)C1 + C (methane) = CC1CCNC(=O)C1 + NC=O (formamide): 7.5, 4.9, -3.6
- NC(=O)C1CCNC(=O)C1 + ClCl (chlorine) = NC(=O)C1CC(=O)NC(Cl)C1 + Cl (hydrogen chloride): -33.2, -33.1, 24.2
- NC(=O)N1CCC(Br)CC1=O + ClCl (chlorine) = NC(=O)N1CCC(Cl)(Br)CC1=O + Cl (hydrogen chloride): -27.3, -26.5, 19.5
- NC(=O)N1CCC(Br)CC1=O + ClCl (chlorine) = NC(=O)N1C(=O)CC(Br)CC1Cl + Cl (hydrogen chloride): -30.0, -29.5, 21.6